Calculated bond strengths (gas phase, 298.15 K, ±0.02 eV):

OCCC(O)CCc1ccccc1

bond: radicals formed, bond dissociation enthalpy (eV)
- C-C: [CH2]C(O)CCO + benzyl radical ([CH2]c1ccccc1), 3.437
- C-C: O[CH]CCO + [CH2]Cc1ccccc1, 3.757
- C-H: OCCC(O)C[CH]c1ccccc1 + hydrogen atom ([H]), 3.820
- C-C: [CH2]CO + O[CH]CCc1ccccc1, 3.845
- C-C: [CH2]O + [CH2]C(O)CCc1ccccc1, 3.852
- C-H: OCC[C](O)CCc1ccccc1 + hydrogen atom ([H]), 4.081
- C-H: O[CH]CC(O)CCc1ccccc1 + hydrogen atom ([H]), 4.172
- C-O: hydroxyl radical ([OH]) + [CH2]CC(O)CCc1ccccc1, 4.186
- C-O: OCC[CH]CCc1ccccc1 + hydroxyl radical ([OH]), 4.243
- C-H: OCCC(O)[CH]Cc1ccccc1 + hydrogen atom ([H]), 4.369
- C-H: OC[CH]C(O)CCc1ccccc1 + hydrogen atom ([H]), 4.410
- C-C: [CH2]CC(O)CCO + phenyl radical ([c]1ccccc1), 4.458
- O-H: [O]CCC(O)CCc1ccccc1 + hydrogen atom ([H]), 4.649
- O-H: [O]C(CCO)CCc1ccccc1 + hydrogen atom ([H]), 4.679
- C-H: OCCC(O)CCc1cc[c]cc1 + hydrogen atom ([H]), 4.880
- C-H: OCCC(O)CCc1[c]cccc1 + hydrogen atom ([H]), 4.918
- C-H: OCCC(O)CCc1c[c]ccc1 + hydrogen atom ([H]), 4.922

COC(=O)c1cc(C2CC2)nc(OC)n1

- C-O: COC(=O)c1cc(C2CC2)nc([O])n1 + methyl radical ([CH3]), 3.499
- C-O: methyl radical ([CH3]) + COc1nc(C([O])=O)cc(C2CC2)n1, 3.816
- C-H: [CH2]Oc1nc(C(=O)OC)cc(C2CC2)n1 + hydrogen atom ([H]), 4.284
- C-C: CO[C]=O + COc1n[c]cc(C2CC2)n1, 4.306
- C-H: [CH2]OC(=O)c1cc(C2CC2)nc(OC)n1 + hydrogen atom ([H]), 4.331
- C-O: methoxy radical (C[O]) + COc1nc([C]=O)cc(C2CC2)n1, 4.386
- C-H: COC(=O)c1cc([C]2CC2)nc(OC)n1 + hydrogen atom ([H]), 4.457
- C-O: COC(=O)c1cc(C2CC2)n[c]n1 + methoxy radical (C[O]), 4.673
- C-H: COC(=O)c1cc(C2[CH]C2)nc(OC)n1 + hydrogen atom ([H]), 4.809
- C-C: COC(=O)c1c[c]nc(OC)n1 + [CH]1CC1, 4.876
- C-H: COC(=O)c1[c]c(C2CC2)nc(OC)n1 + hydrogen atom ([H]), 5.085

O=CC1CCC(C(F)(F)F)C(Br)C1

- C-Br: O=CC1C[CH]C(C(F)(F)F)CC1 + bromine atom ([Br]), 2.993
- C-C: formyl radical ([CH]=O) + FC(F)(F)C1CC[CH]CC1Br, 3.593
- C-H: O=C[C]1CCC(C(F)(F)F)C(Br)C1 + hydrogen atom ([H]), 3.826
- C-H: O=[C]C1CCC(C(F)(F)F)C(Br)C1 + hydrogen atom ([H]), 3.890
- C-C: O=CC1CC[CH]C(Br)C1 + F[C](F)F, 4.059
- C-H: O=CC1CC[C](C(F)(F)F)C(Br)C1 + hydrogen atom ([H]), 4.136
- C-H: O=CC1[CH]C(Br)C(C(F)(F)F)CC1 + hydrogen atom ([H]), 4.231
- C-H: O=CC1CCC(C(F)(F)F)[C](Br)C1 + hydrogen atom ([H]), 4.279
- C-H: O=CC1[CH]CC(C(F)(F)F)C(Br)C1 + hydrogen atom ([H]), 4.311
- C-H: O=CC1C[CH]C(C(F)(F)F)C(Br)C1 + hydrogen atom ([H]), 4.330
- C-F: O=CC1CCC([C](F)F)C(Br)C1 + fluorine atom ([F]), 5.448